## Torsional energies, calculated (isolated molecules, the rest relaxed at each angle, atoms numbered as in the SMILES, hydrogens last, ±0.1 kcal/mol)

### CC(=O)Cc1cccc(Br)c1

{"c1_c2_c4_c5_angle_degrees": -150, "energy_kcal_per_mol": 1.0}
{"c1_c2_c4_c5_angle_degrees": -120, "energy_kcal_per_mol": 1.0}
{"c1_c2_c4_c5_angle_degrees": -90, "energy_kcal_per_mol": 0.1}
{"c1_c2_c4_c5_angle_degrees": -60, "energy_kcal_per_mol": 0.2}
{"c1_c2_c4_c5_angle_degrees": -30, "energy_kcal_per_mol": 0.6}
{"c1_c2_c4_c5_angle_degrees": 0, "energy_kcal_per_mol": 1.1}
{"c1_c2_c4_c5_angle_degrees": 30, "energy_kcal_per_mol": 0.6}
{"c1_c2_c4_c5_angle_degrees": 60, "energy_kcal_per_mol": 0.2}
{"c1_c2_c4_c5_angle_degrees": 90, "energy_kcal_per_mol": 0.1}
{"c1_c2_c4_c5_angle_degrees": 120, "energy_kcal_per_mol": 1.0}
{"c1_c2_c4_c5_angle_degrees": 150, "energy_kcal_per_mol": 1.0}
{"c1_c2_c4_c5_angle_degrees": 180, "energy_kcal_per_mol": 1.0}

### NCC1C=CC=C1

{"n1_c2_c3_c4_angle_degrees": -150, "energy_kcal_per_mol": 2.8}
{"n1_c2_c3_c4_angle_degrees": -120, "energy_kcal_per_mol": 5.1}
{"n1_c2_c3_c4_angle_degrees": -90, "energy_kcal_per_mol": 2.4}
{"n1_c2_c3_c4_angle_degrees": -60, "energy_kcal_per_mol": 0.0}
{"n1_c2_c3_c4_angle_degrees": -30, "energy_kcal_per_mol": 2.4}
{"n1_c2_c3_c4_angle_degrees": 0, "energy_kcal_per_mol": 5.8}
{"n1_c2_c3_c4_angle_degrees": 30, "energy_kcal_per_mol": 2.4}
{"n1_c2_c3_c4_angle_degrees": 60, "energy_kcal_per_mol": 0.0}
{"n1_c2_c3_c4_angle_degrees": 90, "energy_kcal_per_mol": 2.4}
{"n1_c2_c3_c4_angle_degrees": 120, "energy_kcal_per_mol": 5.1}
{"n1_c2_c3_c4_angle_degrees": 150, "energy_kcal_per_mol": 2.8}
{"n1_c2_c3_c4_angle_degrees": 180, "energy_kcal_per_mol": 0.5}

### CO/C(C)=N/CBr

{"c1_o2_c3_c4_angle_degrees": -150, "energy_kcal_per_mol": 2.3}
{"c1_o2_c3_c4_angle_degrees": -120, "energy_kcal_per_mol": 7.8}
{"c1_o2_c3_c4_angle_degrees": -90, "energy_kcal_per_mol": 10.9}
{"c1_o2_c3_c4_angle_degrees": -60, "energy_kcal_per_mol": 10.3}
{"c1_o2_c3_c4_angle_degrees": -30, "energy_kcal_per_mol": 9.1}
{"c1_o2_c3_c4_angle_degrees": 0, "energy_kcal_per_mol": 8.5}
{"c1_o2_c3_c4_angle_degrees": 30, "energy_kcal_per_mol": 9.1}
{"c1_o2_c3_c4_angle_degrees": 60, "energy_kcal_per_mol": 10.3}
{"c1_o2_c3_c4_angle_degrees": 90, "energy_kcal_per_mol": 10.9}
{"c1_o2_c3_c4_angle_degrees": 120, "energy_kcal_per_mol": 7.8}
{"c1_o2_c3_c4_angle_degrees": 150, "energy_kcal_per_mol": 2.3}
{"c1_o2_c3_c4_angle_degrees": 180, "energy_kcal_per_mol": 0.0}

### NCC1C=CCC=C1

{"n1_c2_c3_c4_angle_degrees": -150, "energy_kcal_per_mol": 1.3}
{"n1_c2_c3_c4_angle_degrees": -120, "energy_kcal_per_mol": 3.4}
{"n1_c2_c3_c4_angle_degrees": -90, "energy_kcal_per_mol": 1.7}
{"n1_c2_c3_c4_angle_degrees": -60, "energy_kcal_per_mol": 0.1}
{"n1_c2_c3_c4_angle_degrees": -30, "energy_kcal_per_mol": 3.1}
{"n1_c2_c3_c4_angle_degrees": 0, "energy_kcal_per_mol": 6.4}
{"n1_c2_c3_c4_angle_degrees": 30, "energy_kcal_per_mol": 3.1}
{"n1_c2_c3_c4_angle_degrees": 60, "energy_kcal_per_mol": 0.1}
{"n1_c2_c3_c4_angle_degrees": 90, "energy_kcal_per_mol": 1.7}
{"n1_c2_c3_c4_angle_degrees": 120, "energy_kcal_per_mol": 3.4}
{"n1_c2_c3_c4_angle_degrees": 150, "energy_kcal_per_mol": 1.3}
{"n1_c2_c3_c4_angle_degrees": 180, "energy_kcal_per_mol": 0.0}

### O[C@@H]1COCO1

{"h7_o1_c2_c3_angle_degrees": -150, "energy_kcal_per_mol": 1.1}
{"h7_o1_c2_c3_angle_degrees": -120, "energy_kcal_per_mol": 3.1}
{"h7_o1_c2_c3_angle_degrees": -90, "energy_kcal_per_mol": 4.1}
{"h7_o1_c2_c3_angle_degrees": -60, "energy_kcal_per_mol": 4.2}
{"h7_o1_c2_c3_angle_degrees": -30, "energy_kcal_per_mol": 4.2}
{"h7_o1_c2_c3_angle_degrees": 0, "energy_kcal_per_mol": 3.7}
{"h7_o1_c2_c3_angle_degrees": 30, "energy_kcal_per_mol": 2.6}
{"h7_o1_c2_c3_angle_degrees": 60, "energy_kcal_per_mol": 2.2}
{"h7_o1_c2_c3_angle_degrees": 90, "energy_kcal_per_mol": 2.8}
{"h7_o1_c2_c3_angle_degrees": 120, "energy_kcal_per_mol": 2.7}
{"h7_o1_c2_c3_angle_degrees": 150, "energy_kcal_per_mol": 1.0}
{"h7_o1_c2_c3_angle_degrees": 180, "energy_kcal_per_mol": 0.0}